**Conformers, calculated (gas phase, atoms numbered as in the SMILES, hydrogens last, machine-learned potential, ±0.004 eV)**

COB(O)c1ccc(N)c(C#N)c1

conformer  shape                                                                  relative energy (eV)
1          C1-O2-B3-O4 -1°; O2-B3-O4-H17 0°; O2-B3-C5-C6 180°; C7-C8-N9-H20 164°  0.000
2          C1-O2-B3-O4 0°; O2-B3-O4-H17 1°; O2-B3-C5-C6 1°; C7-C8-N9-H20 23°      0.002

O=C(c1cccnc1)[C@@H]1CC[C@@H]2SCC[C@H]2S1

conformer  shape                                                                                             relative energy (eV)
1          O1-C2-C3-C4 -4°; O1-C2-C9-C10 23°; C2 on C9 axial; S13 on C12 equatorial; C15 on C16 equatorial   0.000
2          O1-C2-C3-C4 172°; O1-C2-C9-C10 26°; C2 on C9 axial; S13 on C12 equatorial; C15 on C16 equatorial  0.024
3          O1-C2-C3-C4 -2°; O1-C2-C9-C10 98°; C2 on C9 axial; S13 on C12 equatorial; C15 on C16 equatorial   0.071
4          O1-C2-C3-C4 4°; O1-C2-C9-C10 9°                                                                   0.203
5          O1-C2-C3-C4 8°; O1-C2-C9-C10 7°                                                                   0.204

O=C(c1cccnc1)[C@@H]1CC[C@H]2SCC[C@@H]2S1

conformer  shape                                                                                                  relative energy (eV)
1          O1-C2-C3-C4 6°; O1-C2-C9-C10 13°; C2 on C9 equatorial; S13 on C12 equatorial; C15 on C16 equatorial    0.000
2          O1-C2-C3-C4 1°; O1-C2-C9-C10 17°; C2 on C9 equatorial; S13 on C12 equatorial; C15 on C16 equatorial    0.000
3          O1-C2-C3-C4 8°; O1-C2-C9-C10 -116°; C2 on C9 equatorial; S13 on C12 equatorial; C15 on C16 equatorial  0.090

O=C(c1cccnc1)[C@@H]1CC[C@H]2SCC[C@H]2S1

conformer  shape                                                                                             relative energy (eV)
1          O1-C2-C3-C4 -2°; O1-C2-C9-C10 21°; C2 on C9 axial; S13 on C12 axial; C15 on C16 equatorial        0.000
2          O1-C2-C3-C4 173°; O1-C2-C9-C10 23°; C2 on C9 axial; S13 on C12 axial; C15 on C16 equatorial       0.021
3          O1-C2-C3-C4 4°; O1-C2-C9-C10 14°; C2 on C9 equatorial; S13 on C12 equatorial; C15 on C16 axial    0.023
4          O1-C2-C3-C4 2°; O1-C2-C9-C10 95°; C2 on C9 axial; S13 on C12 axial; C15 on C16 equatorial         0.024
5          O1-C2-C3-C4 179°; O1-C2-C9-C10 15°; C2 on C9 equatorial; S13 on C12 equatorial; C15 on C16 axial  0.051